A relaxed molecule, computed positions (pm). Atoms in the order of the SMILES, hydrogens last

**NCCCC(=O)O**

Double bond: C5=O6

{"atoms": ["N", "C", "C", "C", "C", "O", "O", "H", "H", "H", "H", "H", "H", "H", "H", "H"],
 "positions": [[-26.2, 165.1, -28.1], [54.4, 124.0, 86.4], [97.0, -21.4, 72.5], [-20.3, -113.4, 41.7], [-57.7, -112.9, -103.9], [16.3, -87.9, -195.7], [-185.4, -151.4, -123.0], [-54.1, 261.8, -19.1], [27.0, 156.6, -113.8], [143.7, 185.6, 102.1], [-7.8, 134.5, 175.6], [144.9, -52.8, 165.2], [171.0, -31.2, -7.1], [-108.4, -87.5, 100.2], [4.8, -217.0, 65.6], [-199.0, -152.0, -218.5]]}